Reaction thermochemistry (calculated, gas phase, 298.15 K, from a machine-learned potential, ±3 kJ/mol)

reaction,reaction enthalpy (kJ/mol)
FC(F)(F)C=Cc1cccc(C2CO2)c1 + chlorine (ClCl) = FC(F)(F)C=Cc1ccc(Cl)c(C2CO2)c1 + hydrogen chloride (Cl),-120.3
FC(F)(F)OC=Cc1ccccc1 + chlorine (ClCl) = FC(F)(F)OC=Cc1cccc(Cl)c1 + hydrogen chloride (Cl),-121.4
FC(F)(F)c1cccc(C=CCCl)c1 + hydrogen bromide (Br) = FC(F)(F)c1cccc(C(Br)CCCl)c1,-64.6